Reaction enthalpies from bond strengths, computed (gas phase, 298.15 K, bond dissociation enthalpies in kJ/mol, machine-learned potential, ±2 kJ/mol)

NCCNC(=O)NCO + bromine, BrBr -> NCBr + O=C(NCO)NCBr
Broken: C-C in NCCNC(=O)NCO 328.3, Br-Br in bromine, BrBr 192.5
Formed: C-Br in NCBr 285.1, C-Br in O=C(NCO)NCBr 271.9
ΔH = 520.8 - 557.0 = -36.2 kJ/mol